**Conformers (computed, gas phase, atoms numbered as in the SMILES, hydrogens last, machine-learned potential, ±0.004 eV)**

NCC=C=CCc1ccc(F)cc1:

conformer: shape, relative energy (eV)
1: H14-N1-C2-C3 53°; N1-C2-C3-C4 -111°; C4-C5-C6-C7 -6°; C5-C6-C7-C8 -85°, 0.000
2: H14-N1-C2-C3 -60°; N1-C2-C3-C4 -3°; C4-C5-C6-C7 109°; C5-C6-C7-C8 -90°, 0.045
3: H14-N1-C2-C3 -57°; N1-C2-C3-C4 0°; C4-C5-C6-C7 -119°; C5-C6-C7-C8 -95°, 0.045
4: H14-N1-C2-C3 -176°; N1-C2-C3-C4 -126°; C4-C5-C6-C7 -116°; C5-C6-C7-C8 -123°, 0.069

Nc1ccc(CO[SiH2]C2CCC2)cc1:

1: H15-N1-C2-C3 -26°; C4-C5-C6-O7 -124°; C5-C6-O7-Si8 67°; C6-O7-Si8-C9 -82°; O7-Si8-C9-C10 -171°, 0.000
2: H15-N1-C2-C3 -157°; C4-C5-C6-O7 -57°; C5-C6-O7-Si8 -63°; C6-O7-Si8-C9 -53°; O7-Si8-C9-C10 -177°, 0.055
3: H15-N1-C2-C3 -27°; C4-C5-C6-O7 38°; C5-C6-O7-Si8 179°; C6-O7-Si8-C9 -179°; O7-Si8-C9-C10 50°, 0.071
4: H15-N1-C2-C3 156°; C4-C5-C6-O7 -89°; C5-C6-O7-Si8 -180°; C6-O7-Si8-C9 180°; O7-Si8-C9-C10 50°, 0.071
5: H15-N1-C2-C3 27°; C4-C5-C6-O7 -88°; C5-C6-O7-Si8 180°; C6-O7-Si8-C9 -180°; O7-Si8-C9-C10 -52°, 0.074

CN[C@H]1[C@H](C)[C@H](C#CC2CCCCCC2)CN[C@@H]1S:

1: C1-N2-C3-C4 -63°; N17-C18-S19-H47 -56°; N2 on C3 equatorial; C5 on C4 equatorial; C7 on C6 axial; S19 on C18 equatorial, 0.000
2: C1-N2-C3-C4 -63°; N17-C18-S19-H47 -55°; N2 on C3 equatorial; C5 on C4 equatorial; C7 on C6 axial; S19 on C18 equatorial, 0.027
3: C1-N2-C3-C4 121°; N17-C18-S19-H47 -47°; N2 on C3 equatorial; C5 on C4 equatorial; C7 on C6 axial; S19 on C18 equatorial, 0.086
4: C1-N2-C3-C4 -65°; N17-C18-S19-H47 146°; N2 on C3 equatorial; C5 on C4 equatorial; C7 on C6 axial; S19 on C18 equatorial, 0.088
5: C1-N2-C3-C4 112°; N17-C18-S19-H47 169°; N2 on C3 equatorial; C5 on C4 equatorial; C7 on C6 axial; S19 on C18 equatorial, 0.090